# Bond dissociation enthalpies, computed (gas phase, 298.15 K, ±0.02 eV)

## C=CC(OC=N)C(C)C

bond: radicals formed, bond dissociation enthalpy (eV)
- C-C: vinyl radical ([CH]=C) + CC(C)[CH]OC=N, 4.266
- C-O: C=C[CH]C(C)C + N=C[O], 2.943
- C-O: C=CC([O])C(C)C + [CH]=N, 4.259
- C-C: C=C[CH]OC=N + isopropyl radical (C[CH]C), 3.135
- C-C: C=CC([CH]C)OC=N + methyl radical ([CH3]), 3.834
- C-H: [CH]=CC(OC=N)C(C)C + hydrogen atom ([H]), 4.827
- C-H: C=[C]C(OC=N)C(C)C + hydrogen atom ([H]), 4.719
- C-H: C=C[C](OC=N)C(C)C + hydrogen atom ([H]), 3.718
- C-H: C=CC(O[C]=N)C(C)C + hydrogen atom ([H]), 4.328
- N-H: C=CC(OC=[N])C(C)C + hydrogen atom ([H]), 4.283
- C-H: C=CC(OC=N)[C](C)C + hydrogen atom ([H]), 4.190
- C-H: [CH2]C(C)C(C=C)OC=N + hydrogen atom ([H]), 4.424

## CCc1nc2ccc(C=O)cc2[nH]1

- C-C: methyl radical ([CH3]) + [CH2]c1nc2ccc(C=O)cc2[nH]1, 3.398
- C-C: ethyl radical ([CH2]C) + O=Cc1ccc2n[c][nH]c2c1, 4.730
- C-C: CCc1nc2cc[c]cc2[nH]1 + formyl radical ([CH]=O), 4.367
- C-H: [CH2]Cc1nc2ccc(C=O)cc2[nH]1 + hydrogen atom ([H]), 4.393
- C-H: C[CH]c1nc2ccc(C=O)cc2[nH]1 + hydrogen atom ([H]), 3.765
- C-H: CCc1nc2[c]cc(C=O)cc2[nH]1 + hydrogen atom ([H]), 4.977
- C-H: CCc1nc2c[c]c(C=O)cc2[nH]1 + hydrogen atom ([H]), 4.930
- C-H: CCc1nc2ccc([C]=O)cc2[nH]1 + hydrogen atom ([H]), 3.939
- C-H: CCc1nc2ccc(C=O)[c]c2[nH]1 + hydrogen atom ([H]), 4.963
- N-H: CCC1=Nc2ccc(C=O)cc2[N]1 + hydrogen atom ([H]), 4.333